Enthalpies of isomers of C11H8F3NO (computed, gas phase, 298.15 K, ±0.011 eV):

isomer	ΔH relative to the lowest isomer listed (eV)
C/C(=C/c1ccc(C#N)cc1)OC(F)(F)F	0.000
C/C(=C\c1ccc(C#N)cc1)OC(F)(F)F	0.036